Electron affinities of radicals, computed (gas phase, 298.15 K, from a machine-learned potential, ±2 kJ/mol)

radical: anion | electron affinity (kJ/mol)
- [C]#CC(CC(C)=O)(OC)OC: [C-]#CC(CC(C)=O)(OC)OC | 349.2
- C#CC([CH]C(C)=O)(OC)OC: C#CC([CH-]C(C)=O)(OC)OC | 202.1
- C#CC(CC([CH2])=O)(OC)OC: C#CC(CC([CH2-])=O)(OC)OC | 191.6
- [C]#Cc1cnccc1C(C)(C)C: [C-]#Cc1cnccc1C(C)(C)C | 334.9
- [CH2]C(=O)Oc1cc(C=C)oc1CO: C=Cc1cc(OC([CH2-])=O)c(CO)o1 | 247.6
- O=C([CH]Cl)OCCl: O=C([CH-]Cl)OCCl | 225.6